Enthalpies of homolysis of O=S(=O)(NC(F)(F)F)c1nnon1, calculated (gas phase, 298.15 K, ±2 kJ/mol)

bond	radicals formed	enthalpy of homolysis (kJ/mol)
N-S	O=[S](=O)c1nnon1 + [NH]C(F)(F)F	315
C-N	[NH]S(=O)(=O)c1nnon1 + F[C](F)F	410
C-F	O=S(=O)(N[C](F)F)c1nnon1 + fluorine atom, [F]	525
C-S	O=[S](=O)NC(F)(F)F + [c]1nnon1	352
N-H	O=S(=O)([N]C(F)(F)F)c1nnon1 + hydrogen atom, [H]	470